Conformers of C=CCCC(=C=O)CO (calculated, gas phase, atoms numbered as in the SMILES, hydrogens last, ±0.004 eV)

conformer,shape,energy above the lowest (eV)
1,C1-C2-C3-C4 127°; C2-C3-C4-C5 -60°; C3-C4-C5-C6 113°; C4-C5-C8-O9 69°; C5-C8-O9-H19 44°,0.000
2,C1-C2-C3-C4 118°; C2-C3-C4-C5 64°; C3-C4-C5-C6 -113°; C4-C5-C8-O9 61°; C5-C8-O9-H19 58°,0.031
3,C1-C2-C3-C4 -118°; C2-C3-C4-C5 -177°; C3-C4-C5-C6 -3°; C4-C5-C8-O9 -64°; C5-C8-O9-H19 -59°,0.036
4,C1-C2-C3-C4 -119°; C2-C3-C4-C5 -179°; C3-C4-C5-C6 3°; C4-C5-C8-O9 64°; C5-C8-O9-H19 58°,0.039
5,C1-C2-C3-C4 116°; C2-C3-C4-C5 177°; C3-C4-C5-C6 106°; C4-C5-C8-O9 69°; C5-C8-O9-H19 58°,0.045